Distorted molecules, calculated forces (hartree/bohr, ±0.00018) and positions (bohr). Atoms in the order of the SMILES, hydrogens last

# CC(=O)CCC=C=CC1CC1

Energy above the relaxed shape: 0.2786 hartree

25
forces, positions
C 0.0317 0.1282 -0.1043 1.086 3.245 2.731
C 0.0660 -0.1162 -0.0179 1.105 0.782 3.418
O -0.0880 -0.0247 0.0526 -0.513 -0.345 4.406
C -0.0082 0.0770 0.1009 3.371 -1.052 2.629
C 0.0748 -0.0432 0.0309 2.832 -3.654 2.512
C -0.0593 -0.1100 -0.0624 1.351 -4.214 0.438
C 0.0371 -0.0531 0.0508 0.478 -2.655 -1.210
C -0.0395 0.0607 -0.1289 -0.403 -0.957 -2.549
C 0.0262 0.0710 -0.0125 -3.014 0.021 -2.187
C 0.0733 -0.0922 -0.0459 -4.665 1.103 -4.411
C 0.3210 -0.2972 -0.2372 -3.233 2.951 -3.005
H -0.0049 -0.0106 0.0635 1.088 3.344 0.311
H 0.0317 -0.0099 0.0048 -0.671 4.372 3.214
H -0.0492 -0.0049 0.0109 3.171 4.077 2.869
H 0.0471 0.0305 -0.0896 4.086 -0.060 1.243
H 0.0031 0.0078 0.0043 4.745 -0.834 4.153
H -0.0047 -0.0122 0.0008 2.074 -4.163 4.342
H -0.0391 0.0124 0.0118 4.821 -4.656 2.233
H 0.0117 0.0532 0.0141 0.844 -6.415 -0.008
H -0.0171 0.0020 0.0496 0.500 -0.652 -4.616
H -0.0192 -0.0032 0.0032 -3.608 -0.318 -0.286
H -0.0271 0.0284 0.0346 -3.718 0.189 -6.231
H -0.0458 0.0090 0.0026 -6.440 0.356 -4.112
H -0.0551 -0.0285 0.0518 -1.423 3.857 -4.407
H -0.2666 0.3258 0.2114 -4.141 3.992 -2.399

# O=C([SiH3])C(=O)CCO

Energy above the relaxed shape: 0.0868 hartree

16
forces, positions
O -0.1635 -0.0244 0.0127 4.076 1.528 -2.743
C 0.1289 0.0177 -0.0052 1.131 1.102 -2.562
Si 0.0128 0.0016 0.0002 -1.202 1.726 -5.289
C 0.0211 0.0046 -0.0064 -0.045 0.148 -0.090
O 0.0009 0.0017 -0.0046 -2.332 -0.075 -0.058
C 0.0004 0.0003 0.0003 1.649 -0.452 2.097
C 0.0006 -0.0005 0.0002 0.175 -1.160 4.452
O -0.0005 -0.0001 -0.0001 -1.224 -3.411 4.121
H 0.0009 -0.0003 0.0017 -2.553 -0.628 -5.894
H 0.0009 -0.0006 0.0015 -2.984 3.720 -4.524
H -0.0012 -0.0002 0.0002 0.347 2.560 -7.441
H -0.0004 0.0004 -0.0002 2.894 -1.996 1.519
H -0.0004 -0.0004 -0.0006 2.882 1.173 2.420
H -0.0002 0.0002 -0.0004 1.482 -1.509 6.001
H -0.0003 0.0003 0.0003 -1.059 0.401 5.000
H 0.0000 -0.0004 0.0002 -2.554 -3.026 2.948